Calculated positions (Å), relaxed positions (Å), forces (kJ/mol/Å, ±0.9) and work on the way back, half of force times distance (kJ/mol), a distorted molecule. Atoms in the order of the SMILES, hydrogens last

## COC(=O)C[C@H](N=O)C(F)F

atom x y z x0 y0 z0 Fx Fy Fz work
C1 3.279 -0.004 0.252 3.301 0.016 0.235 42.8 145.0 26.2 1.7
O2 1.948 0.238 0.728 1.976 0.244 0.731 47.5 -16.6 -11.1 0.6
C3 0.997 -0.294 -0.053 1.005 -0.272 -0.028 -58.1 117.3 239.6 4.1
O4 1.192 -0.908 -1.036 1.199 -0.891 -1.043 40.6 -114.8 -201.0 -0.1
C5 -0.359 -0.057 0.574 -0.353 -0.017 0.572 65.2 163.0 52.3 3.4
C6 -1.416 -0.078 -0.442 -1.433 -0.114 -0.477 -97.4 -169.3 -152.3 6.5
N7 -1.444 1.011 -1.453 -1.452 1.024 -1.456 115.3 105.0 34.7 0.2
O8 -0.497 1.781 -1.361 -0.501 1.754 -1.368 -96.2 -79.7 -15.7 1.3
C9 -2.826 -0.178 0.093 -2.831 -0.188 0.093 62.3 -55.4 127.2 0.1
F10 -3.064 0.811 0.974 -3.040 0.852 0.940 -1.6 64.0 12.4 1.1
F11 -2.981 -1.328 0.817 -2.971 -1.327 0.813 21.2 -5.6 -34.7 0.2
H12 3.976 0.527 0.915 3.961 0.511 0.936 -48.3 -37.0 5.6 0.7
H13 3.418 0.434 -0.721 3.406 0.440 -0.760 -18.0 11.1 -46.8 1.1
H14 3.514 -1.033 0.182 3.509 -1.050 0.194 3.7 -102.4 15.4 1.0
H15 -0.392 0.922 1.084 -0.360 0.951 1.066 34.7 -34.2 -20.8 0.2
H16 -0.514 -0.773 1.358 -0.526 -0.779 1.334 -18.3 -60.1 18.1 0.1
H17 -1.278 -0.977 -1.109 -1.288 -0.993 -1.110 -19.0 62.4 47.7 -0.4
H18 -3.574 -0.159 -0.648 -3.601 -0.160 -0.675 -76.4 7.3 -96.9 2.3

Sum of the work: 24.0 kJ/mol. Energy above the relaxed shape: 23.8 kJ/mol